Bonds broken and formed (calculated, isolated molecules, 298.15 K, bond dissociation enthalpies in kcal/mol, ±0.7 kcal/mol)

CS(=O)(=O)CC=Cc1cccc(S(C)(=O)=O)c1 + hydrogen chloride (Cl) → CS(=O)(=O)CCl + C=Cc1cccc(S(C)(=O)=O)c1; broken C-C in CS(=O)(=O)CC=Cc1cccc(S(C)(=O)=O)c1 105.6, Cl-H in hydrogen chloride (Cl) 103.0; formed C-Cl in CS(=O)(=O)CCl 82.4, C-H in C=Cc1cccc(S(C)(=O)=O)c1 111.1; ΔH 208.6 - 193.5 = 15.1 kcal/mol